Conformers (computed, gas phase, atoms numbered as in the SMILES, hydrogens last, ±0.1 kcal/mol)

**CCC(=O)O/N=C\CC(=O)O**

conformer: shape | ΔE (kcal/mol)
1: C1-C2-C3-O4 4°; C2-C3-O5-N6 -178°; C3-O5-N6-C7 -178°; N6-C7-C8-C9 179°; C7-C8-C9-O10 0° | 0.00
2: C1-C2-C3-O4 -9°; C2-C3-O5-N6 175°; C3-O5-N6-C7 174°; N6-C7-C8-C9 -179°; C7-C8-C9-O10 -2° | 0.04
3: C1-C2-C3-O4 99°; C2-C3-O5-N6 -3°; C3-O5-N6-C7 -179°; N6-C7-C8-C9 179°; C7-C8-C9-O10 3° | 0.26
4: C1-C2-C3-O4 -100°; C2-C3-O5-N6 3°; C3-O5-N6-C7 -179°; N6-C7-C8-C9 179°; C7-C8-C9-O10 3° | 0.26
5: C1-C2-C3-O4 -1°; C2-C3-O5-N6 0°; C3-O5-N6-C7 180°; N6-C7-C8-C9 -175°; C7-C8-C9-O10 140° | 0.99

**CCC(=O)O/N=C/[SiH3]**

1: C1-C2-C3-O4 0°; C2-C3-O5-N6 0°; C3-O5-N6-C7 180° | 0.00
2: C1-C2-C3-O4 3°; C2-C3-O5-N6 -178°; C3-O5-N6-C7 -176° | 0.08
3: C1-C2-C3-O4 1°; C2-C3-O5-N6 0°; C3-O5-N6-C7 179° | 0.90
4: C1-C2-C3-O4 -99°; C2-C3-O5-N6 -176°; C3-O5-N6-C7 -177° | 0.98

**CCC(=O)O/N=C\[SiH3]**

1: C1-C2-C3-O4 0°; C2-C3-O5-N6 0°; C3-O5-N6-C7 -180° | 0.00
2: C1-C2-C3-O4 0°; C2-C3-O5-N6 -180°; C3-O5-N6-C7 -180° | 0.31
3: C1-C2-C3-O4 99°; C2-C3-O5-N6 -3°; C3-O5-N6-C7 -180° | 1.04
4: C1-C2-C3-O4 83°; C2-C3-O5-N6 176°; C3-O5-N6-C7 -179° | 1.18
5: C1-C2-C3-O4 -71°; C2-C3-O5-N6 -177°; C3-O5-N6-C7 178° | 1.21

**CCC(=O)O/N=C/c1ccc(F)cc1**

1: C1-C2-C3-O4 0°; C2-C3-O5-N6 180°; C3-O5-N6-C7 -180°; N6-C7-C8-C9 -180° | 0.00
2: C1-C2-C3-O4 0°; C2-C3-O5-N6 0°; C3-O5-N6-C7 180°; N6-C7-C8-C9 0° | 0.31
3: C1-C2-C3-O4 90°; C2-C3-O5-N6 175°; C3-O5-N6-C7 178°; N6-C7-C8-C9 -179° | 0.86
4: C1-C2-C3-O4 97°; C2-C3-O5-N6 177°; C3-O5-N6-C7 -179°; N6-C7-C8-C9 -179° | 0.88